**Calculated bond strengths (isolated molecules, 298.15 K, ±0.02 eV)**

**[N-]=[N+]=NC=CC(=O)O**

bond,radicals formed,bond dissociation enthalpy (eV)
C-N,[N]=[N+]=[N-] + [CH]=CC(=O)O,3.839
C-C,[CH]=CN=[N+]=[N-] + O=[C]O,4.655
C-O,[N-]=[N+]=NC=C[C]=O + [OH],4.712
O-H,[N-]=[N+]=NC=CC([O])=O + [H],4.782
C-H,[N-]=[N+]=N[C]=CC(=O)O + [H],4.784
C-H,[N-]=[N+]=NC=[C]C(=O)O + [H],5.019

**O=[N+]([O-])c1ccc(-c2ccccc2)[nH]1**

bond,radicals formed,bond dissociation enthalpy (eV)
C-N,O=[N+][O-] + [c]1ccc(-c2ccccc2)[nH]1,3.546
N-H,O=[N+]([O-])C1=CC=C(c2ccccc2)[N]1 + [H],3.972
C-H,O=[N+]([O-])c1ccc(-c2[c]cccc2)[nH]1 + [H],4.856
C-H,O=[N+]([O-])c1ccc(-c2c[c]ccc2)[nH]1 + [H],4.898
C-H,O=[N+]([O-])c1ccc(-c2cc[c]cc2)[nH]1 + [H],4.912
C-H,O=[N+]([O-])c1c[c]c(-c2ccccc2)[nH]1 + [H],5.191
C-H,O=[N+]([O-])c1[c]cc(-c2ccccc2)[nH]1 + [H],5.272
C-C,O=[N+]([O-])c1cc[c][nH]1 + [c]1ccccc1,5.514

**CC(C)c1ccc2c(N(C)C)c[nH]c2c1**

bond,radicals formed,bond dissociation enthalpy (eV)
C-N,C[N]c1c[nH]c2cc(C(C)C)ccc12 + [CH3],2.783
C-C,[CH3] + C[CH]c1ccc2c(N(C)C)c[nH]c2c1,3.268
N-H,CC(C)c1ccc2c(c1)[N]C=C2N(C)C + [H],3.466
C-H,C[C](C)c1ccc2c(N(C)C)c[nH]c2c1 + [H],3.733
C-H,[CH2]N(C)c1c[nH]c2cc(C(C)C)ccc12 + [H],3.985
C-N,CC(C)c1ccc2[c]c[nH]c2c1 + C[N]C,4.303
C-C,C[CH]C + CN(C)c1c[nH]c2c[c]ccc12,4.356
C-H,[CH2]C(C)c1ccc2c(N(C)C)c[nH]c2c1 + [H],4.389
C-H,CC(C)c1ccc2c(N(C)C)[c][nH]c2c1 + [H],4.743
C-H,CC(C)c1c[c]c2c(N(C)C)c[nH]c2c1 + [H],4.850
C-H,CC(C)c1[c]c2[nH]cc(N(C)C)c2cc1 + [H],4.891
C-H,CC(C)c1[c]cc2c(N(C)C)c[nH]c2c1 + [H],4.893

**CC(=O)Nc1ncccc1N(C)C**

bond,radicals formed,bond dissociation enthalpy (eV)
C-N,C[N]c1cccnc1NC(C)=O + [CH3],2.837
C-N,C[C]=O + CN(C)c1cccnc1[NH],3.530
C-C,[CH3] + CN(C)c1cccnc1N[C]=O,3.852
C-H,[CH2]N(C)c1cccnc1NC(C)=O + [H],4.030
C-N,CC(=O)Nc1[c]cccn1 + C[N]C,4.037
N-H,CC(=O)[N]c1ncccc1N(C)C + [H],4.136
C-H,[CH2]C(=O)Nc1ncccc1N(C)C + [H],4.246
C-N,CC([NH])=O + CN(C)c1[c]nccc1,4.566
C-H,CC(=O)Nc1n[c]ccc1N(C)C + [H],4.695
C-H,CC(=O)Nc1ncc[c]c1N(C)C + [H],4.860
C-H,CC(=O)Nc1nc[c]cc1N(C)C + [H],4.931

**C=C(C)CC(O)C(O)N(C)C**

bond,radicals formed,bond dissociation enthalpy (eV)
C-C,[CH2]C(=C)C + CN(C)C(O)[CH]O,3.166
C-N,C=C(C)CC(O)C(O)[N]C + [CH3],3.428
C-N,C=C(C)CC(O)[CH]O + C[N]C,3.538
C-C,C=C(C)C[CH]O + CN(C)[CH]O,3.569
C-H,[CH2]C(=C)CC(O)C(O)N(C)C + [H],3.840
C-H,C=C(C)[CH]C(O)C(O)N(C)C + [H],3.860
C-H,C=C(C)C[C](O)C(O)N(C)C + [H],3.998
C-H,C=C(C)CC(O)[C](O)N(C)C + [H],4.070
C-H,[CH2]N(C)C(O)C(O)CC(=C)C + [H],4.080
C-O,C=C(C)CC(O)[CH]N(C)C + [OH],4.094
C-O,C=C(C)C[CH]C(O)N(C)C + [OH],4.228
C-C,C=[C]C + [CH2]C(O)C(O)N(C)C,4.324
C-C,C=[C]CC(O)C(O)N(C)C + [CH3],4.332
O-H,C=C(C)CC(O)C([O])N(C)C + [H],4.561
O-H,C=C(C)CC([O])C(O)N(C)C + [H],4.613
C-H,[CH]=C(C)CC(O)C(O)N(C)C + [H],4.833

**COC(C)(O)CCO**

bond,radicals formed,bond dissociation enthalpy (eV)
C-O,[CH3] + CC([O])(O)CCO,3.656
C-C,CO[C](O)CCO + [CH3],3.800
C-O,C[O] + C[C](O)CCO,3.867
C-C,CO[C](C)O + [CH2]CO,3.914
C-C,[CH2]C(C)(O)OC + [CH2]O,3.921
C-H,COC(C)(O)C[CH]O + [H],4.116
C-O,[CH2]CC(C)(O)OC + [OH],4.161
C-H,[CH2]OC(C)(O)CCO + [H],4.283
C-O,CO[C](C)CCO + [OH],4.386
C-H,COC(C)(O)[CH]CO + [H],4.432
C-H,[CH2]C(O)(CCO)OC + [H],4.487
O-H,COC(C)(O)CC[O] + [H],4.566
O-H,COC(C)([O])CCO + [H],4.660

**O=[N+]([O-])CNS(=O)(=O)c1cccc(S)c1**

bond,radicals formed,bond dissociation enthalpy (eV)
C-N,O=[N+][O-] + [CH2]NS(=O)(=O)c1cccc(S)c1,2.478
N-S,[NH]C[N+](=O)[O-] + O=[S](=O)c1cccc(S)c1,3.194
S-H,O=[N+]([O-])CNS(=O)(=O)c1cccc([S])c1 + [H],3.555
C-S,O=[N+]([O-])CN[S](=O)=O + Sc1c[c]ccc1,3.758
C-S,O=[N+]([O-])CNS(=O)(=O)c1c[c]ccc1 + [SH],3.822
C-H,O=[N+]([O-])[CH]NS(=O)(=O)c1cccc(S)c1 + [H],3.932
C-N,[CH2][N+](=O)[O-] + [NH]S(=O)(=O)c1cccc(S)c1,4.029
N-H,O=[N+]([O-])C[N]S(=O)(=O)c1cccc(S)c1 + [H],4.659
C-H,O=[N+]([O-])CNS(=O)(=O)c1cc[c]c(S)c1 + [H],4.918
C-H,O=[N+]([O-])CNS(=O)(=O)c1c[c]cc(S)c1 + [H],4.922
C-H,O=[N+]([O-])CNS(=O)(=O)c1[c]c(S)ccc1 + [H],4.974
C-H,O=[N+]([O-])CNS(=O)(=O)c1[c]ccc(S)c1 + [H],4.998

**CC(=O)Cc1cc(B(O)O)on1**

bond,radicals formed,bond dissociation enthalpy (eV)
C-C,C[C]=O + [CH2]c1cc(B(O)O)on1,3.212
C-C,[CH3] + O=[C]Cc1cc(B(O)O)on1,3.727
C-H,CC(=O)[CH]c1cc(B(O)O)on1 + [H],3.816
C-H,[CH2]C(=O)Cc1cc(B(O)O)on1 + [H],4.164
C-C,[CH2]C(C)=O + OB(O)c1c[c]no1,4.464
O-H,CC(=O)Cc1cc(B([O])O)on1 + [H],5.160
C-H,CC(=O)Cc1[c]c(B(O)O)on1 + [H],5.283
C-B,CC(=O)Cc1c[c]on1 + O[B]O,5.502
B-O,CC(=O)Cc1cc([B]O)on1 + [OH],6.568